## Bond strengths of C#CCCC(C#CC)CN (computed, isolated molecules, 298.15 K, from a machine-learned potential, ±2 kJ/mol)

| bond | radicals formed | bond dissociation enthalpy (kJ/mol) |
| --- | --- | --- |
| C-H | [C]#CCCC(C#CC)CN + [H] | 555.1 |
| C-C | [C]#C + [CH2]CC(C#CC)CN | 524.4 |
| C-C | [C]#CC(CN)CCC#C + [CH3] | 522.3 |
| C-C | C#CCC[CH]CN + [C]#CC | 520.5 |
| C-H | C#CC[CH]C(C#CC)CN + [H] | 423.9 |
| N-H | C#CCCC(C#CC)C[NH] + [H] | 418.1 |
| C-H | C#CCCC(C#CC)[CH]N + [H] | 386.7 |
| C-H | C#CCCC(C#C[CH2])CN + [H] | 380.3 |
| C-H | C#C[CH]CC(C#CC)CN + [H] | 374.2 |
| C-H | C#CCC[C](C#CC)CN + [H] | 368.5 |
| C-N | C#CCCC([CH2])C#CC + [NH2] | 364.5 |
| C-C | C#CC[CH2] + CC#C[CH]CN | 334.1 |
| C-C | C#C[CH2] + [CH2]C(C#CC)CN | 333.4 |
| C-C | C#CCC[CH]C#CC + [CH2]N | 300.5 |